Computed reaction enthalpies from bond strengths (gas phase, 298.15 K, bond dissociation enthalpies in kcal/mol, machine-learned potential, ±0.5 kcal/mol):

CC(C)(CC=O)S(C)(=O)=O + C (methane) → CS(C)(=O)=O (dimethyl sulfone) + CC(C)CC=O
Broken: S-C in CC(C)(CC=O)S(C)(=O)=O 69.2, C-H in C (methane) 104.7
Formed: S-C in CS(C)(=O)=O (dimethyl sulfone) 72.3, C-H in CC(C)CC=O 96.6
ΔH = 173.9 - 168.9 = 5.0 kcal/mol

CC(=O)NC(C)(C)CC(C)C + Cl (hydrogen chloride) → CCl (chloromethane) + CCCC(C)(C)NC(C)=O
Broken: C-C in CC(=O)NC(C)(C)CC(C)C 85.8, Cl-H in Cl (hydrogen chloride) 103.0
Formed: C-Cl in CCl (chloromethane) 83.6, C-H in CCCC(C)(C)NC(C)=O 98.0
ΔH = 188.8 - 181.6 = 7.2 kcal/mol

Nc1ccc(C(Br)CBr)cc1 + O (water) → Nc1ccc(C(O)CBr)cc1 + Br (hydrogen bromide)
Broken: C-Br in Nc1ccc(C(Br)CBr)cc1 56.3, O-H in O (water) 118.6
Formed: C-O in Nc1ccc(C(O)CBr)cc1 82.1, Br-H in Br (hydrogen bromide) 87.2
ΔH = 174.9 - 169.3 = 5.6 kcal/mol